Electron affinities of radicals, computed (isolated molecules, 298.15 K, machine-learned potential, ±0.5 kcal/mol)

radical	anion	electron affinity (kcal/mol)
CC1CCN(C([NH])=O)C1	CC1CCN(C([NH-])=O)C1	57.4